Calculated isomers (gas phase, 298.15 K)

**C7H15N3O2Si (±2 kJ/mol)**

| isomer | relative enthalpy (kJ/mol) |
| --- | --- |
| C[Si](C)(CCCO)Oc1nc[nH]n1 | 0.0 |
| COc1nc([Si](C)(C)CCO)n[nH]1 | 131.2 |
| C[Si](C)(C)COCOc1nc[nH]n1 | 170.7 |
| CO[C@H](Cc1nnon1)[Si](C)(C)C | 370.4 |

**C11H16N2O3 (±1.1 kJ/mol)**

| isomer | relative enthalpy (kJ/mol) |
| --- | --- |
| CC(=O)N[C@H](O)[C@@H](O)Cc1ccc(N)cc1 | 0.0 |
| CC(=O)N[C@H](O)[C@H](O)Cc1ccc(N)cc1 | 0.7 |

**C7H10ClN4OP (±1 kJ/mol)**

| isomer | relative enthalpy (kJ/mol) |
| --- | --- |
| C[P@](C/C=N\O)Cc1ncc(Cl)nn1 | 0.0 |
| C[P@](C/C=N/O)Cc1ncc(Cl)nn1 | 3.8 |

**C6H10O3 (±0.8 kJ/mol)**

| isomer | relative enthalpy (kJ/mol) |
| --- | --- |
| CC(=O)C[C@H](O)[C@H]1CO1 | 0.0 |
| CC(=O)C[C@H](O)[C@@H]1CO1 | 2.7 |